## Enthalpies of isomers (calculated, gas phase, 298.15 K)

### C16H24N2S (±0.04 eV)

isomer                                       ΔH relative to the lowest isomer listed (eV)
CC[C@@]1(/C=C/n2cc3c(c2)CC3)CNC[C@@H](SC)C1  2.771
C=C[C@@]1(C)CS[C@H](CCCc2ccnc(C)n2)[C@H]1C   0.159
c1cncc(CCC[C@@H]2CN[C@H]3SCCC[C@@H]3C2)c1    0.000

### C13H18O (±0.01 eV)

isomer                     ΔH relative to the lowest isomer listed (eV)
CC(C)(C)C/C=C\c1cccc(O)c1  0.099
CC(C)(C)C/C=C/c1cccc(O)c1  0.000

### C10H17ClN2O2 (±0.011 eV)

isomer                             ΔH relative to the lowest isomer listed (eV)
CC(=O)[C@@]12CCNCC[C@]1(Cl)COCN2   0.083
CC(=O)[C@@]12CCNCC[C@@]1(Cl)COCN2  0.000

### C11H13BrF3NO2S (±0.013 eV)

isomer                                                    ΔH relative to the lowest isomer listed (eV)
CC(=O)[C@@]1(/N=C/[C@H]2S[C@H](Br)CC[C@H]2C(F)(F)F)CO1    0.035
CC(=O)[C@@]1(/N=C/[C@@H]2S[C@H](Br)CC[C@@H]2C(F)(F)F)CO1  0.026
CC(=O)[C@@]1(/N=C/[C@H]2S[C@@H](Br)CC[C@H]2C(F)(F)F)CO1   0.013
CC(=O)[C@@]1(/N=C/[C@@H]2S[C@@H](Br)CC[C@H]2C(F)(F)F)CO1  0.000

### C10H11NO2 (±0.01 eV)

isomer                      ΔH relative to the lowest isomer listed (eV)
C=C[C@@H](O/C=C/O)c1ccncc1  0.193
C=C[C@@H](O/C=C\O)c1ccncc1  0.000

### C12H15BO3 (±0.011 eV)

isomer                             ΔH relative to the lowest isomer listed (eV)
C=CO[C@@H](/C=C\B(O)O)c1ccc(C)cc1  0.053
C=CO[C@@H](/C=C/B(O)O)c1ccc(C)cc1  0.000

### C10H9N7O (±0.012 eV)

isomer                          ΔH relative to the lowest isomer listed (eV)
CN(C)c1onc(/N=C\c2cnncn2)c1C#N  0.215
CN(C)c1onc(/N=C/c2cnncn2)c1C#N  0.000

### C9H13NO3 (±0.01 eV)

isomer                                ΔH relative to the lowest isomer listed (eV)
CC(=O)[C@@H]1CCC(=O)[C@H](C(N)=O)C1   0.037
CC(=O)[C@@H]1CCC(=O)[C@@H](C(N)=O)C1  0.000